# Geometry and vibrations, calculated (gas phase, Å, at the energy minimum)

## C[C@@H]1CC[C@@H](CO)C1, C7H14O

Frequencies (harmonic, cm-1): 47, 137, 162, 227, 238, 263, 309, 363, 429, 464, 549, 639, 824, 838, 873, 900, 928, 948, 972, 1001, 1034, 1052, 1089, 1117, 1130, 1142, 1182, 1226, 1250, 1266, 1298, 1304, 1326, 1338, 1353, 1374, 1391, 1396, 1416, 1419, 1491, 1498, 1503, 1506, 1510, 1516, 3006, 3006, 3023, 3026, 3028, 3031, 3040, 3080, 3090, 3097, 3100, 3103, 3107, 3841
Zero-point energy: 531.3 kJ/mol
Entropy at 298.15 K (vibrations below 60 cm^-1 counted as 60): 380.1 J/(mol K)
Rotational constants (GHz): 3.616, 1.292, 1.051

22
C[C@@H]1CC[C@@H](CO)C1
O 1.29 1.60 -2.44
H 0.82 -1.47 0.22
H 2.07 0.54 -0.92
H -1.43 -0.14 1.76
H -2.15 -2.13 0.40
C -1.10 -2.41 0.30
C -0.55 -0.16 -0.79
H -0.06 1.86 1.75
H -0.85 -3.08 1.12
H 1.93 2.26 -0.58
C 0.10 1.15 -0.34
H 0.75 2.38 -2.58
H -0.56 2.00 -0.55
C -0.23 -1.17 0.32
H -1.64 -0.05 -0.84
C -0.37 -0.31 1.57
C 0.32 1.00 1.19
H -0.21 -0.47 -1.78
C 1.42 1.41 -1.04
H 0.06 -0.77 2.46
H -0.99 -2.96 -0.63
H 1.39 0.93 1.40

## C[C@@H]1CC[C@H](CO)C1, C7H14O

Frequencies (harmonic, cm-1): 32, 115, 135, 197, 243, 287, 308, 403, 421, 422, 537, 628, 780, 857, 865, 899, 930, 952, 982, 1013, 1036, 1063, 1080, 1134, 1137, 1169, 1195, 1229, 1254, 1280, 1283, 1302, 1309, 1347, 1356, 1370, 1393, 1397, 1416, 1430, 1491, 1493, 1503, 1506, 1512, 1520, 2991, 2994, 3017, 3027, 3035, 3039, 3049, 3078, 3087, 3093, 3100, 3107, 3108, 3841
Zero-point energy: 531.0 kJ/mol
Entropy at 298.15 K (vibrations below 60 cm^-1 counted as 60): 383.6 J/(mol K)
Rotational constants (GHz): 3.881, 1.218, 0.990

22
C[C@@H]1CC[C@H](CO)C1
H 0.90 1.78 1.52
C 0.12 -0.28 1.63
H -0.08 3.06 -0.95
C 0.13 1.16 1.06
H -0.43 1.12 -2.95
H -1.47 1.98 -1.04
O -0.15 1.99 -2.65
H -0.82 1.65 1.26
H -0.87 -0.54 1.99
H 0.33 -3.10 1.48
H 0.81 -0.41 2.47
H 0.32 -0.80 -1.70
H 1.57 -1.24 0.36
C 0.48 -1.20 0.45
C -0.06 -0.43 -0.75
H -1.15 -2.60 0.67
H -1.15 -0.50 -0.77
C -0.40 2.06 -1.25
C 0.35 1.02 -0.46
H 0.20 -3.22 -0.27
C -0.06 -2.61 0.59
H 1.42 1.12 -0.68

## C[C@@H]1CC[C@H](N(C)C)C1, C8H17N

Frequencies (harmonic, cm-1): 50, 98, 144, 195, 239, 257, 269, 312, 330, 369, 422, 468, 496, 538, 604, 781, 856, 868, 927, 937, 940, 984, 1019, 1039, 1065, 1074, 1101, 1123, 1143, 1158, 1189, 1215, 1244, 1255, 1270, 1282, 1310, 1315, 1318, 1355, 1363, 1392, 1399, 1416, 1440, 1470, 1490, 1491, 1499, 1501, 1504, 1506, 1509, 1518, 1519, 2885, 2929, 2936, 3009, 3024, 3028, 3039, 3060, 3084, 3086, 3090, 3096, 3102, 3107, 3112, 3135, 3137
Zero-point energy: 636.6 kJ/mol
Entropy at 298.15 K (vibrations below 60 cm^-1 counted as 60): 404.6 J/(mol K)
Rotational constants (GHz): 3.282, 0.984, 0.803

26
C[C@@H]1CC[C@H](N(C)C)C1
C -2.02 2.49 -0.45
H -2.62 -0.05 0.02
H 0.83 -2.96 0.10
H 0.74 1.79 0.20
H 2.86 -0.84 2.10
H -1.11 -1.80 0.21
N 1.18 -1.06 0.89
H 1.97 0.66 1.81
H -0.69 1.46 -1.76
C 0.46 -0.37 -0.16
C -1.15 1.30 -0.78
C 2.31 -0.27 1.35
H 2.35 -2.23 -0.44
C -1.90 -0.04 -0.81
C 1.66 -2.34 0.41
C -0.82 -1.12 -0.59
H -2.49 2.36 0.53
H -2.82 2.61 -1.18
C -0.04 1.03 0.22
H -0.66 -1.71 -1.48
H 1.12 -0.26 -1.05
H -2.47 -0.18 -1.73
H -1.44 3.42 -0.43
H 2.19 -2.86 1.22
H -0.45 0.99 1.24
H 3.01 -0.02 0.53

## CC[C@@H]1CC[C@H](Br)C1, C7H13Br

Frequencies (harmonic, cm-1): 12, 92, 156, 201, 247, 280, 333, 394, 415, 522, 591, 660, 784, 824, 879, 923, 930, 954, 963, 1000, 1042, 1058, 1090, 1138, 1144, 1165, 1220, 1238, 1257, 1287, 1300, 1314, 1322, 1348, 1356, 1373, 1405, 1418, 1485, 1488, 1494, 1505, 1509, 1514, 3004, 3022, 3030, 3036, 3042, 3060, 3062, 3105, 3106, 3108, 3117, 3124, 3140
Zero-point energy: 494.0 kJ/mol
Entropy at 298.15 K (vibrations below 60 cm^-1 counted as 60): 393.2 J/(mol K)
Rotational constants (GHz): 2.718, 0.683, 0.614

21
CC[C@@H]1CC[C@H](Br)C1
C 0.40 0.28 0.13
H 1.23 1.23 -1.67
H -0.80 0.30 2.67
C -0.27 -1.74 -1.10
C 0.45 0.53 -1.38
H 1.42 0.10 0.47
H 0.41 2.34 0.73
C -0.19 1.17 2.43
H 0.04 -2.77 -1.02
H -0.51 0.92 -1.72
H 0.82 0.97 2.80
H 0.49 -0.97 -3.00
C 0.67 -0.88 -1.94
C -0.18 1.44 0.94
H -0.58 2.02 2.99
H -0.04 -1.66 1.06
C -0.41 -1.03 0.26
H 1.69 -1.19 -1.73
Br -2.02 -1.87 -1.99
H -1.19 1.63 0.59
H -1.45 -0.81 0.47

## CC[C@@H]1CC[C@H](C=O)C1, C8H14O

Frequencies (harmonic, cm-1): 30, 69, 102, 173, 205, 251, 291, 363, 397, 419, 539, 611, 672, 783, 801, 841, 884, 917, 952, 961, 976, 989, 1017, 1047, 1066, 1110, 1154, 1164, 1179, 1211, 1244, 1267, 1299, 1305, 1317, 1343, 1353, 1370, 1375, 1406, 1416, 1420, 1492, 1493, 1500, 1508, 1511, 1514, 1779, 2909, 3000, 3021, 3030, 3035, 3043, 3052, 3056, 3061, 3090, 3102, 3108, 3110, 3118
Zero-point energy: 543.2 kJ/mol
Entropy at 298.15 K (vibrations below 60 cm^-1 counted as 60): 401.2 J/(mol K)
Rotational constants (GHz): 2.645, 1.063, 0.902

23
CC[C@@H]1CC[C@H](C=O)C1
H 2.24 -0.54 -0.87
H 0.70 -1.37 -1.13
O -1.90 -2.40 0.42
C -0.66 0.16 0.73
H 1.99 -0.78 1.57
C 1.25 -0.71 -0.45
C -0.79 2.53 -1.28
H -0.15 -0.98 2.55
H -1.56 -0.10 0.17
H 1.57 -2.38 0.96
H -1.12 2.98 -2.21
C -0.15 -1.09 1.46
H -0.71 0.51 -2.03
H 1.12 1.29 0.27
H 0.80 1.40 -2.20
C 1.28 -1.33 0.94
C -0.05 1.22 -1.52
C 0.46 0.58 -0.24
C -0.97 -2.33 1.17
H -1.67 2.37 -0.66
H -0.62 -3.23 1.71
H -0.92 0.96 1.43
H -0.15 3.25 -0.77